# Reaction enthalpies from bond strengths, calculated (isolated molecules, 298.15 K, bond dissociation enthalpies in kJ/mol, machine-learned potential, ±2 kJ/mol)

BrCC=CCc1ccccc1 + CCl -> C + Clc1ccc(CC=CCBr)cc1; broken H-C in BrCC=CCc1ccccc1 473, C-Cl in CCl 350; formed H-C in C 438, C-Cl in Clc1ccc(CC=CCBr)cc1 407; ΔH 823 - 845 = -22 kJ/mol